**Reaction energies, calculated (isolated molecules, 298.15 K, from a machine-learned potential, ±0.6 kcal/mol)**

reaction: type | ΔH (kcal/mol) | ΔG (kcal/mol)
CS(=O)(=O)C(O)CC=O + ClCl ⇌ CS(=O)(=O)C(O)C(Cl)C=O + Cl: chlorination of a saturated carbon | -23.2 | -22.9
CS(=O)(=O)C(O)CC=O ⇌ CS(=O)(=O)C(=O)CC=O + [H][H]: loss of hydrogen from the alcohol | 24.6 | 14.5
CS(=O)(=O)C(O)CC=O ⇌ CS(=O)(=O)C=CC=O + O: loss of water | 14.3 | 2.3
CS(=O)(=O)C(O)CC=O + CN ⇌ CN=CCC(O)S(C)(=O)=O + O: imine formation with methylamine | -7.7 | -6.5
CS(=O)(=O)C(O)CC=O + CO ⇌ COC(O)CC(O)S(C)(=O)=O: addition of methanol to the carbonyl group | -13.8 | -0.9
CS(=O)(=O)C(O)CC=O + ClCl ⇌ O=CCC(O)S(=O)(=O)CCl + Cl: chlorination of a saturated carbon | -22.4 | -21.9
CS(=O)(=O)C(O)CC=O + [H][H] ⇌ CS(=O)(=O)C(O)CCO: hydrogenation of the C=O bond | -20.8 | -11.2
CS(=O)(=O)C(O)CC=O + NO ⇌ CS(=O)(=O)C(O)CC=NO + O: oxime formation | -12.7 | -11.5